Calculated positions (Å) and forces (meV/Å, ±9), distorted molecules. Atoms in the order of the SMILES, hydrogens last

## C=CC[C@@H]1C[C@H]1COC

Energy above the relaxed shape: 2257 meV

atom  x (Å)   y (Å)   z (Å)   Fx (meV/Å)  Fy (meV/Å)  Fz (meV/Å)
C1    0.519   0.504   -2.296  2826        -1072       -7184
C2    1.296   -0.606  -2.385  -1799       1941        1155
C3    1.447   -1.358  -1.114  3498        -682        -36
C4    1.110   -0.700  0.186   -1305       -114        1266
C5    0.831   -1.557  1.433   -72         1761        84
C6    -0.340  -0.838  0.702   1929        -1212       -1501
C7    -0.922  0.393   1.303   -3772       -4578       -434
O8    -1.392  1.173   0.215   -1299       2447        3719
C9    -2.057  2.343   0.947   -1223       -313        -4197
H10   -0.070  0.848   -1.567  -1676       1112        2950
H11   0.463   1.009   -3.350  -334        -399        2175
H12   1.719   -0.918  -3.355  -68         97          929
H13   0.954   -2.287  -1.220  -762        -1216       198
H14   2.545   -1.652  -1.079  -959        106         156
H15   1.550   0.238   0.458   341         445         -455
H16   0.928   -2.574  1.180   -31         -1204       364
H17   1.215   -1.231  2.489   -938        -547        -2280
H18   -0.902  -1.447  -0.093  303         927         1855
H19   -0.196  0.767   1.953   933         1505        951
H20   -1.864  -0.114  2.001   2106        2036        -1566
H21   -2.465  3.001   0.119   829         -613        918
H22   -2.926  2.154   1.554   -255        -1244       143
H23   -1.403  2.869   1.555   1729        817         790

## CSC(=N)CCC(=O)O

Energy above the relaxed shape: 1290 meV

atom  x (Å)   y (Å)   z (Å)   Fx (meV/Å)  Fy (meV/Å)  Fz (meV/Å)
C1    0.927   3.123   0.694   -2006       -3008       -2837
S2    0.096   1.689   1.595   678         808         -1185
C3    0.671   0.394   0.545   -30         -2608       1317
N4    1.474   0.500   -0.395  20          5306        525
C5    0.170   -1.009  0.962   -1768       1652        1145
C6    -1.026  -1.342  0.091   -4243       1464        3436
C7    -0.776  -1.747  -1.245  -175        -1286       -2036
O8    0.303   -2.158  -1.628  -1334       493         -536
O9    -1.980  -1.763  -2.009  2979        -280        468
H10   0.586   3.950   1.185   -514        2258        1362
H11   1.969   2.934   0.730   835         113         -111
H12   0.503   3.147   -0.411  1121        -193        2295
H13   1.745   -0.272  -0.855  813         -3653       -1652
H14   -0.128  -0.948  2.053   159         -350        -1215
H15   0.836   -1.822  0.816   1275        -223        5
H16   -1.654  -2.168  0.580   970         709         -731
H17   -1.863  -0.506  0.089   1852        -1262       -44
H18   -1.612  -2.142  -2.825  -631        60          -204

## COC(=O)CCCCC(=O)N=[N+]=[N-]

Energy above the relaxed shape: 368 meV

atom  x (Å)   y (Å)   z (Å)   Fx (meV/Å)  Fy (meV/Å)  Fz (meV/Å)
C1    4.194   -1.720  0.392   21          -536        -1132
O2    3.447   -0.529  0.101   -119        -522        515
C3    2.172   -0.608  0.545   583         414         -316
O4    1.734   -1.581  1.095   -287        -37         50
C5    1.479   0.702   0.291   -1980       -2155       -1714
C6    -0.043  0.581   0.481   -96         577         434
C7    -0.742  -0.277  -0.603  8           1477        1339
C8    -2.241  -0.357  -0.376  578         116         1221
C9    -2.950  0.936   -0.613  -1080       -290        451
O10   -2.482  1.914   -1.117  337         647         -316
N11   -4.330  0.854   -0.173  174         911         24
N12   -4.924  1.976   -0.332  2794        -4579       230
N13   -5.538  2.859   -0.507  -2290       3549        -417
H14   3.737   -2.580  -0.141  245         498         525
H15   5.171   -1.541  -0.029  218         56          -28
H16   4.284   -1.935  1.447   -256        122         198
H17   1.916   1.374   0.928   922         1866        1665
H18   1.682   1.031   -0.725  236         -20         -74
H19   -0.455  1.625   0.463   186         -981        100
H20   -0.220  0.132   1.482   -77         339         -562
H21   -0.518  0.164   -1.546  19          305         -911
H22   -0.321  -1.243  -0.578  398         -1243       4
H23   -2.666  -1.079  -1.028  -568        -718        -557
H24   -2.452  -0.691  0.667   31          202         -728

## CCC1=CCC[C@@H]1Br

Energy above the relaxed shape: 6295 meV

atom  x (Å)   y (Å)   z (Å)   Fx (meV/Å)  Fy (meV/Å)  Fz (meV/Å)
C1    0.485   -0.906  -2.367  -5323       -5456       2067
C2    0.942   0.172   -1.487  -4063       -3778       1873
C3    -0.003  0.164   -0.249  5333        1512        2213
C4    -0.795  -0.655  0.481   1395        -4274       -12887
C5    -1.175  -0.207  1.620   -3907       2425        11089
C6    0.082   0.885   2.087   -2925       -7351       6463
C7    0.646   1.335   0.892   -1883       -2039       -2898
Br8   -0.325  2.861   0.435   -100        2131        -811
H9    -0.689  -0.866  -2.664  2546        122         927
H10   0.921   -1.070  -3.247  2263        113         -3575
H11   0.583   -2.109  -1.906  -281        3417        -723
H12   1.944   -0.036  -1.424  2469        546         1369
H13   0.658   0.951   -2.029  -218        4239        -1897
H14   -1.317  -1.577  -0.206  1310        2471        2292
H15   -1.429  -1.094  2.344   1221        1458        -536
H16   -2.242  0.238   1.703   1579        48          -642
H17   0.760   0.111   2.825   -950        1714        -2612
H18   -0.401  1.305   2.965   198         1876        -687
H19   1.690   1.336   1.028   1338        825         -1025